# Conformers of C[C@@]12CCCC[C@@H]1N[C@H](N(N)C(F)F)O[C@@H]2C(=O)O, computed (gas phase, atoms numbered as in the SMILES, hydrogens last, ±0.004 eV)

| conformer | shape | energy above the lowest (eV) |
| --- | --- | --- |
| 1 | N8-C9-N10-N11 -66°; C9-N10-N11-H34 -43°; C9-N10-C12-F13 61°; O15-C16-C17-O18 -176°; C16-C17-O19-H38 1°; C1 on C2 axial; C16 on C2 equatorial; N8 on C7 axial; C1 on C2 equatorial; C3 on C2 axial; C6 on C7 equatorial; N10 on C9 equatorial; C17 on C16 equatorial; hydrogen bond O19-H···O15 1.86 Å | 0.000 |
| 2 | N8-C9-N10-N11 67°; C9-N10-N11-H34 141°; C9-N10-C12-F13 -158°; O15-C16-C17-O18 157°; C16-C17-O19-H38 -179°; C1 on C2 axial; C16 on C2 equatorial; N8 on C7 axial; C1 on C2 equatorial; C3 on C2 axial; C6 on C7 equatorial; N10 on C9 equatorial; C17 on C16 equatorial | 0.134 |
| 3 | N8-C9-N10-N11 69°; C9-N10-N11-H34 -164°; C9-N10-C12-F13 -178°; O15-C16-C17-O18 -27°; C16-C17-O19-H38 179°; C1 on C2 axial; C16 on C2 equatorial; N8 on C7 axial; C1 on C2 equatorial; C3 on C2 axial; C6 on C7 equatorial; N10 on C9 equatorial; C17 on C16 equatorial | 0.249 |